Conformers, computed (gas phase, atoms numbered as in the SMILES, hydrogens last, ±0.1 kcal/mol)

**C=CC[C@H](C=C)OC/C=C/COC**

conformer: shape | energy above the lowest (kcal/mol)
1: C1-C2-C3-C4 -118°; C2-C3-C4-C5 -64°; C3-C4-C5-C6 118°; C3-C4-O7-C8 -169°; C4-O7-C8-C9 71° | 0.00
2: C1-C2-C3-C4 -122°; C2-C3-C4-C5 62°; C3-C4-C5-C6 119°; C3-C4-O7-C8 -168°; C4-O7-C8-C9 179° | 0.19
3: C1-C2-C3-C4 -117°; C2-C3-C4-C5 -64°; C3-C4-C5-C6 116°; C3-C4-O7-C8 -168°; C4-O7-C8-C9 180° | 0.65
4: C1-C2-C3-C4 -124°; C2-C3-C4-C5 65°; C3-C4-C5-C6 -112°; C3-C4-O7-C8 -154°; C4-O7-C8-C9 76° | 0.66
5: C1-C2-C3-C4 -116°; C2-C3-C4-C5 -63°; C3-C4-C5-C6 117°; C3-C4-O7-C8 -167°; C4-O7-C8-C9 -179° | 0.66

**COc1ccc(CC(=N)OCP(C)C)cc1**

1: C1-O2-C3-C4 180°; C5-C6-C7-C8 85°; C6-C7-C8-N9 -106°; C7-C8-O10-C11 -174°; C8-O10-C11-P12 103° | 0.00
2: C1-O2-C3-C4 1°; C5-C6-C7-C8 -102°; C6-C7-C8-N9 -123°; C7-C8-O10-C11 -173°; C8-O10-C11-P12 153° | 0.59
3: C1-O2-C3-C4 180°; C5-C6-C7-C8 93°; C6-C7-C8-N9 121°; C7-C8-O10-C11 177°; C8-O10-C11-P12 -165° | 0.76
4: C1-O2-C3-C4 -180°; C5-C6-C7-C8 -86°; C6-C7-C8-N9 1°; C7-C8-O10-C11 -180°; C8-O10-C11-P12 178° | 1.15
5: C1-O2-C3-C4 1°; C5-C6-C7-C8 -86°; C6-C7-C8-N9 -2°; C7-C8-O10-C11 -179°; C8-O10-C11-P12 174° | 1.17

**c1ncc2c(n1)[C@H]1CCCC[C@]1(CCCn1ncnn1)CC2**

1: C11-C12-C13-C14 -65°; C12-C13-C14-C15 175°; C13-C14-C15-N16 -62°; C14-C15-N16-N17 -63°; C5 on C7 equatorial; C13 on C12 axial; C21 on C12 equatorial | 0.00
2: C11-C12-C13-C14 -66°; C12-C13-C14-C15 178°; C13-C14-C15-N16 179°; C14-C15-N16-N17 -75°; C5 on C7 equatorial; C13 on C12 axial; C21 on C12 equatorial | 0.75
3: C11-C12-C13-C14 -65°; C12-C13-C14-C15 -178°; C13-C14-C15-N16 -179°; C14-C15-N16-N17 82°; C5 on C7 equatorial; C13 on C12 axial; C21 on C12 equatorial | 0.79
4: C11-C12-C13-C14 156°; C12-C13-C14-C15 -172°; C13-C14-C15-N16 61°; C14-C15-N16-N17 62°; C5 on C7 equatorial; C13 on C12 axial; C21 on C12 equatorial | 2.68
5: C11-C12-C13-C14 -78°; C12-C13-C14-C15 63°; C13-C14-C15-N16 53°; C14-C15-N16-N17 -145°; C5 on C7 equatorial; C13 on C12 axial; C21 on C12 equatorial | 2.73

**c1ncc2c(n1)[C@H]1CCCC[C@@]1(CCCn1ncnn1)CC2**

1: C11-C12-C13-C14 65°; C12-C13-C14-C15 -178°; C13-C14-C15-N16 -178°; C14-C15-N16-N17 75°; C5 on C7 equatorial; C13 on C12 equatorial; C21 on C12 axial | 0.00
2: C11-C12-C13-C14 62°; C12-C13-C14-C15 -91°; C13-C14-C15-N16 -57°; C14-C15-N16-N17 -65°; C5 on C7 equatorial; C13 on C12 equatorial; C21 on C12 axial | 1.51
3: C11-C12-C13-C14 63°; C12-C13-C14-C15 -91°; C13-C14-C15-N16 -60°; C14-C15-N16-N17 -66°; C5 on C7 equatorial; C13 on C12 equatorial; C21 on C12 axial | 1.53
4: C11-C12-C13-C14 -160°; C12-C13-C14-C15 179°; C13-C14-C15-N16 60°; C14-C15-N16-N17 58°; C5 on C7 equatorial; C13 on C12 equatorial; C21 on C12 axial | 2.17
5: C11-C12-C13-C14 -53°; C12-C13-C14-C15 102°; C13-C14-C15-N16 -177°; C14-C15-N16-N17 -68°; C5 on C7 equatorial; C13 on C12 equatorial; C21 on C12 axial | 2.68

**O[C@H]1CCC[C@]2(Oc3ccccc3)CSCC[C@H]12**

1: H19-O1-C2-C3 -91°; C5-C6-O7-C8 -70°; C6-O7-C8-C9 -97° | 0.00
2: H19-O1-C2-C3 -75°; C5-C6-O7-C8 -162°; C6-O7-C8-C9 -89° | 1.25
3: H19-O1-C2-C3 53°; C5-C6-O7-C8 -68°; C6-O7-C8-C9 88° | 3.87
4: H19-O1-C2-C3 169°; C5-C6-O7-C8 -52°; C6-O7-C8-C9 -81° | 4.01

**O[C@H]1CCC[C@]2(Oc3ccccc3)CSCC[C@@H]12**

1: H19-O1-C2-C3 -86°; C5-C6-O7-C8 -69°; C6-O7-C8-C9 83°; O1 on C2 axial; O7 on C6 axial; C14 on C6 equatorial; C17 on C18 equatorial; C5 on C6 equatorial; O7 on C6 axial; C2 on C18 equatorial | 0.00
2: H19-O1-C2-C3 -86°; C5-C6-O7-C8 -67°; C6-O7-C8-C9 -87° | 4.41
3: H19-O1-C2-C3 64°; C5-C6-O7-C8 -66°; C6-O7-C8-C9 -101°; O1 on C2 axial; O7 on C6 axial; C14 on C6 equatorial; C17 on C18 equatorial; C5 on C6 equatorial; O7 on C6 axial; C2 on C18 equatorial | 5.43
4: H19-O1-C2-C3 -86°; C5-C6-O7-C8 -53°; C6-O7-C8-C9 162° | 5.92